Reaction enthalpies from bond strengths (calculated, gas phase, 298.15 K, bond dissociation enthalpies in kcal/mol, ±0.5 kcal/mol)

C=Cc1ccc(O)s1 + CCl -> C=CC + Oc1ccc(Cl)s1; broken C-C in C=Cc1ccc(O)s1 122.7, C-Cl in CCl 83.6; formed C-C in C=CC 101.1, C-Cl in Oc1ccc(Cl)s1 97.9; ΔH 206.3 - 199.0 = 7.3 kcal/mol